Computed isomers (gas phase, 298.15 K)

C8H16NO3P (±0.01 eV)

isomer: enthalpy above the lowest of these (eV)
CP(C)[C@@]1(O)OCCC[C@@H]1/C=N\O: 0.000
CP(C)[C@@]1(O)OCCC[C@@H]1/C=N/O: 0.004
CP(C)[C@@]1(O)OCCC[C@H]1/C=N\O: 0.021
CP(C)[C@@]1(O)OCCC[C@H]1/C=N/O: 0.189

C4H7ClO (±0.007 eV)

O[C@@H]1C[C@@H]1CCl: 0.000
O[C@@H]1C[C@H]1CCl: 0.032

C7H14N2OS2 (±0.01 eV)

N[C@@]12SSC[C@@H]1NC[C@H]2CCO: 0.000
N[C@@]12SSC[C@@H]1NC[C@@H]2CCO: 0.040
N[C@@]12SSC[C@H]1NC[C@H]2CCO: 0.332
N[C@@]12SSC[C@H]1NC[C@@H]2CCO: 0.355

C14H24OS (±0.011 eV)

C1CCS[C@@H]2[C@H](CC1)CCC[C@@H]1COC[C@@H]12: 0.000
C1CCS[C@@H]2[C@@H](CC1)CCC[C@H]1COC[C@@H]12: 0.022
C1CCS[C@@H]2[C@@H](CC1)CCC[C@@H]1COC[C@H]12: 0.048
C1CCS[C@@H]2[C@@H](CC1)CCC[C@@H]1COC[C@@H]12: 0.144

C14H18O2 (±0.03 eV)

C=CCC(=O)O[C@@H](C)Cc1ccc(C)cc1: 0.000
C=CC[C@@H](C)OC(=O)CCc1ccccc1: 0.052

C13H17FN2O2S (±0.04 eV)

CSC[C@@](C(=O)O)(c1cccnn1)[C@H]1CC[C@H](F)C1: 0.000
C#CCC(C)(C)OC[C@H]1C[C@H](Oc2nsnc2F)C1: 2.759

C8H15NO (±0.009 eV)

C[C@@H]1CCC[C@H](C(N)=O)C1: 0.000
C[C@@H]1CCC[C@@H](C(N)=O)C1: 0.048

C11H16OS (±0.01 eV)

C=C[C@@H](S/C=C\[C@@H]1CO1)C1CCC1: 0.000
C=C[C@@H](S/C=C\[C@H]1CO1)C1CCC1: 0.016
C=C[C@@H](S/C=C/[C@H]1CO1)C1CCC1: 0.031
C=C[C@@H](S/C=C/[C@@H]1CO1)C1CCC1: 0.040